# Computed proton affinities (gas phase, 298.15 K, ±2 kJ/mol)

## CC(C)(C)CS(=O)(=O)NCS

ion formed,atom,proton affinity (kJ/mol)
CC(C)(C)CS(=O)(=[OH+])NCS,O,826.4
CC(C)(C)CS(=O)(=O)NC[SH2+],S,806.6

## CC(C)(C)CS(=O)(=O)NCc1ccccc1

ion formed,atom,proton affinity (kJ/mol)
CC(C)(C)CS(=O)(=[OH+])NCc1ccccc1,O,846.0

## CC(C)CNS(=O)(=O)CC#N

ion formed,atom,proton affinity (kJ/mol)
CC(C)CNS(=O)(=O)CC#[NH+],N,782.5
CC(C)CNS(=O)(=[OH+])CC#N,O,775.3

## CC(C)CNS(=O)(=O)CC(=O)O

ion formed,atom,proton affinity (kJ/mol)
CC(C)CNS(=O)(=O)CC(O)=[OH+],O,827.0
CC(C)CNS(=O)(=[OH+])CC(=O)O,O,816.6